Computed geometry (gas phase, Å, at the energy minimum)

**O=C(CCl)OCc1ccc([N+](=O)[O-])cc1, C9H8ClNO4**

Rotational constants (GHz): 1.171, 0.208, 0.195

23
C9H8ClNO4
O -2.04 -1.33 -1.56
C -1.21 -2.13 -1.24
C -1.46 -3.51 -0.67
Cl -3.16 -3.97 -0.73
O 0.12 -1.94 -1.32
C 0.52 -0.63 -1.78
C 0.55 0.35 -0.65
C -0.54 1.19 -0.40
C -0.51 2.08 0.66
C 0.62 2.12 1.47
N 0.66 3.06 2.60
O -0.31 3.78 2.76
O 1.66 3.06 3.30
C 1.72 1.30 1.25
C 1.67 0.41 0.18
H -0.87 -4.24 -1.22
H -1.13 -3.52 0.37
H 1.51 -0.78 -2.19
H -0.16 -0.31 -2.57
H -1.41 1.13 -1.03
H -1.33 2.74 0.88
H 2.58 1.36 1.90
H 2.52 -0.23 -0.01

**C[C@@]12SNC[C@H]1C[C@@H](CN)[C@@]2(F)CO, C9H17FN2OS**

Rotational constants (GHz): 1.119, 0.479, 0.405

31
C9H17FN2OS
C 0.60 -0.01 1.80
C 0.46 0.96 0.63
S 0.91 2.64 1.17
N 2.60 2.25 1.10
C 2.85 1.12 0.15
C 1.51 0.77 -0.46
C 1.13 -0.57 -1.06
C -0.42 -0.49 -1.10
C -1.05 -1.86 -0.84
N -2.45 -1.91 -1.27
C -0.83 0.70 -0.16
F -1.04 1.79 -1.00
C -2.08 0.55 0.69
O -3.26 0.48 -0.05
H -0.12 0.23 2.58
H 0.46 -1.05 1.50
H 1.59 0.07 2.25
H 2.88 1.96 2.03
H 3.57 1.44 -0.60
H 3.28 0.28 0.69
H 1.29 1.53 -1.21
H 1.45 -1.40 -0.41
H 1.55 -0.75 -2.04
H -0.73 -0.17 -2.10
H -0.43 -2.60 -1.36
H -1.01 -2.10 0.22
H -2.86 -2.80 -1.03
H -2.51 -1.82 -2.27
H -2.15 1.44 1.33
H -1.97 -0.32 1.35
H -3.23 -0.36 -0.53

**C=C(C)c1ccon1, C6H7NO**

Rotational constants (GHz): 4.813, 1.619, 1.220

15
C6H7NO
C 1.52 -0.82 0.91
C 0.89 0.14 0.22
C 1.57 1.41 -0.21
C -0.51 -0.01 -0.16
C -1.41 -1.09 0.10
C -2.56 -0.70 -0.48
O -2.41 0.51 -1.06
N -1.11 0.93 -0.85
H 1.01 -1.72 1.21
H 2.55 -0.71 1.20
H 1.53 1.52 -1.29
H 1.07 2.27 0.22
H 2.61 1.41 0.12
H -1.23 -2.01 0.64
H -3.54 -1.14 -0.57

**COC(=O)c1ccnc(C(F)F)n1, C7H6F2N2O2**

Rotational constants (GHz): 1.572, 0.440, 0.367

19
C7H6F2N2O2
C -3.36 0.12 -1.34
O -2.03 0.30 -0.83
C -1.43 -0.83 -0.48
O -1.92 -1.93 -0.55
C -0.04 -0.61 0.05
C 0.69 -1.71 0.46
C 1.97 -1.47 0.94
N 2.48 -0.24 1.00
C 1.68 0.74 0.58
C 2.23 2.14 0.65
F 2.54 2.46 1.93
F 3.37 2.23 -0.08
N 0.45 0.63 0.10
H -3.99 -0.35 -0.59
H -3.71 1.12 -1.56
H -3.34 -0.49 -2.23
H 0.27 -2.71 0.40
H 2.61 -2.27 1.28
H 1.51 2.87 0.27